Bonds broken and formed (computed, isolated molecules, 298.15 K, bond dissociation enthalpies in kJ/mol, from a machine-learned potential, ±2 kJ/mol):

COc1cc([N+](=O)[O-])[nH]n1 + ClCl → O=[N+]([O-])c1cc(OCCl)n[nH]1 + Cl
Broken: C-H in COc1cc([N+](=O)[O-])[nH]n1 415.6, Cl-Cl in ClCl 242.0
Formed: C-Cl in O=[N+]([O-])c1cc(OCCl)n[nH]1 346.0, H-Cl in Cl 431.1
ΔH = 657.6 - 777.1 = -119.5 kJ/mol

CCN1CCC(N(C)C)CC1=O + ClCl → CCCl + CN(C)C1CCN(Cl)C(=O)C1
Broken: C-N in CCN1CCC(N(C)C)CC1=O 385.4, Cl-Cl in ClCl 242.0
Formed: C-Cl in CCCl 354.2, N-Cl in CN(C)C1CCN(Cl)C(=O)C1 260.5
ΔH = 627.4 - 614.7 = 12.7 kJ/mol

CN(C)C1CCCC(C=O)C1 + Br → CN(C)C1CCCC(Br)C1 + C=O
Broken: C-C in CN(C)C1CCCC(C=O)C1 347.2, Br-H in Br 364.7
Formed: C-Br in CN(C)C1CCCC(Br)C1 303.3, C-H in C=O 368.5
ΔH = 711.9 - 671.8 = 40.1 kJ/mol